# Computed reaction enthalpies from bond strengths (isolated molecules, 298.15 K, bond dissociation enthalpies in kcal/mol, machine-learned potential, ±0.5 kcal/mol)

CCC=CN(C)C + OO -> O + CC(O)C=CN(C)C
Broken: H-C in CCC=CN(C)C 83.1, O-O in OO 50.1
Formed: H-O in O 118.6, C-O in CC(O)C=CN(C)C 80.9
ΔH = 133.2 - 199.5 = -66.3 kcal/mol